Reaction thermochemistry (computed, gas phase, 298.15 K, from a machine-learned potential, ±0.6 kcal/mol)

reaction	ΔH (kcal/mol)	Gibbs energy of reaction (kcal/mol)
NC(=O)N1CCC(Br)C1 + ammonia (N) ⇌ NC(=O)N1CCC(N)C1 + hydrogen bromide (Br)	4.0	4.5
NC(=O)N1CCC(Br)C1 + chlorine (ClCl) ⇌ NC(=O)N1CCC(Br)C1Cl + hydrogen chloride (Cl)	-34.1	-33.3
NC(=O)N1CCC(Br)C1 + water (O) ⇌ ammonia (N) + O=C(O)N1CCC(Br)C1	-0.7	-0.7
NC(=O)N1CCC(Br)C1 ⇌ NC(=O)N1CC=CC1 + hydrogen bromide (Br)	16.1	5.0
NC(=O)N1CCC(Br)C1 + chlorine (ClCl) ⇌ NC(=O)N1CC(Br)CC1Cl + hydrogen chloride (Cl)	-33.2	-32.7
NC(=O)N1CCC(Br)C1 + hydrogen chloride (Cl) ⇌ NC(=O)N1CCC(Cl)C1 + hydrogen bromide (Br)	1.8	1.7
NC(=O)N1CCC(Br)C1 ⇌ NC(=O)N1C=CCC1 + hydrogen bromide (Br)	14.6	3.4
NC(=O)N1CCC(C(=O)O)C1 + water (O) ⇌ ammonia (N) + O=C(O)C1CCN(C(=O)O)C1	-0.6	-0.6
NC(=O)N1CCC(C(=O)O)C1 + methanol (CO) ⇌ COC(=O)C1CCN(C(N)=O)C1 + water (O)	-5.2	-3.9
NC(=O)N1CCC(C(=O)O)C1 + chlorine (ClCl) ⇌ NC(=O)N1CC(C(=O)O)CC1Cl + hydrogen chloride (Cl)	-33.9	-33.3
NC(=O)N1CCC(C(=O)O)C1 + methane (C) ⇌ CC1CCN(C(N)=O)C1 + formic acid (O=CO)	8.4	6.2
NC(=O)N1CCC(C(=O)O)C1 + chlorine (ClCl) ⇌ NC(=O)N1CCC(C(=O)O)C1Cl + hydrogen chloride (Cl)	-33.5	-32.7
NC(=O)N1CCC(C(=O)O)C1 ⇌ NC(=O)N1CCCC1 + carbon dioxide (O=C=O)	-5.9	-16.9
NC(=O)N1CCC(C(=O)O)C1 + methylamine (CN) ⇌ CNC(=O)C1CCN(C(N)=O)C1 + water (O)	-6.7	-6.3